**Geometry, calculated (isolated molecules, Å, at the energy minimum)**

CSC(F)(F)C1C[C@@H](C)[C@H](C)C1, C9H16F2S

28
CSC(F)(F)C1C[C@@H](C)[C@H](C)C1 C9H16F2S
C 1.673 4.081 1.096
S 0.823 2.664 1.815
C 0.181 1.938 0.300
F 1.202 1.694 -0.577
F -0.618 2.838 -0.347
C -0.591 0.667 0.574
C 0.315 -0.487 1.066
C 0.308 -1.523 -0.061
C 0.669 -2.921 0.405
C -1.099 -1.380 -0.644
C -1.308 -2.065 -1.982
C -1.280 0.136 -0.700
H 2.078 4.645 1.932
H 0.974 4.702 0.546
H 2.483 3.753 0.453
H -1.332 0.924 1.330
H -0.117 -0.931 1.965
H 1.317 -0.148 1.322
H 1.015 -1.201 -0.833
H 1.663 -2.942 0.851
H -0.043 -3.265 1.158
H 0.659 -3.634 -0.420
H -1.803 -1.794 0.088
H -2.312 -1.883 -2.364
H -0.596 -1.684 -2.716
H -1.172 -3.143 -1.905
H -0.767 0.518 -1.585
H -2.321 0.445 -0.767

Rotational constants (GHz): 1.653, 0.462, 0.409

CSC(F)(F)[C@@H]1C[C@@H](C)[C@@H](C)C1, C9H16F2S

28
CSC(F)(F)[C@@H]1C[C@@H](C)[C@@H](C)C1 C9H16F2S
C 2.408 1.727 3.492
S 1.728 0.245 2.725
C 1.267 0.949 1.137
F 2.349 1.549 0.556
F 0.368 1.965 1.313
C 0.704 -0.099 0.207
C 0.257 0.502 -1.147
C -1.240 0.186 -1.266
C -1.741 0.138 -2.699
C -1.408 -1.102 -0.446
C -0.927 -2.353 -1.171
C -0.546 -0.797 0.781
H 3.247 2.103 2.916
H 2.751 1.425 4.478
H 1.642 2.490 3.594
H 1.507 -0.820 0.055
H 0.453 1.571 -1.206
H 0.808 0.032 -1.962
H -1.789 0.969 -0.733
H -2.799 -0.122 -2.740
H -1.189 -0.597 -3.285
H -1.617 1.107 -3.182
H -2.453 -1.241 -0.160
H -0.981 -3.217 -0.509
H 0.109 -2.254 -1.500
H -1.534 -2.567 -2.049
H -1.075 -0.104 1.438
H -0.298 -1.683 1.364

Rotational constants (GHz): 1.729, 0.462, 0.415